Electron affinities of radicals (calculated, isolated molecules, 298.15 K, ±2 kJ/mol)

radical              anion             electron affinity (kJ/mol)
c1cc2c(cn1)=N[N]N=2  c1cc2n[n-]nc2cn1  377